Calculated enthalpies of homolysis of C=CCCC(=NC[SiH3])OC (isolated molecules, 298.15 K, some bonds left out, machine-learned potential, ±0.5 kcal/mol)

bond: radicals formed, enthalpy of homolysis (kcal/mol)
- C-H: [CH]=CCCC(=NC[SiH3])OC + [H], 111.1
- C-H: C=[C]CCC(=NC[SiH3])OC + [H], 108.1
- C-H: [CH2]OC(CCC=C)=NC[SiH3] + [H], 98.8
- C-O: C=CCC[C]=NC[SiH3] + C[O], 95.7
- C-C: [CH2]CC=C + CO[C]=NC[SiH3], 94.8
- C-H: C=CC[CH]C(=NC[SiH3])OC + [H], 93.5
- Si-H: C=CCCC(=NC[SiH2])OC + [H], 92.7
- C-H: C=CCCC(=N[CH][SiH3])OC + [H], 87.2
- C-H: C=C[CH]CC(=NC[SiH3])OC + [H], 85.2
- C-N: C=CCCC(=[N])OC + [CH2][SiH3], 75.7
- C-Si: [CH2]N=C(CCC=C)OC + [SiH3], 74.0
- C-C: [CH2]C=C + [CH2]C(=NC[SiH3])OC, 67.7
- C-O: C=CCCC([O])=NC[SiH3] + [CH3], 67.7